Computed isomers (gas phase, 298.15 K, ±1 kJ/mol)

C13H24OSi:

isomer	relative enthalpy (kJ/mol)
C=C[C@H](OC/C=C/[Si](C)(C)C)C1CCC1	0
C=C[C@H](OC/C=C\[Si](C)(C)C)C1CCC1	8

C12H19NO2:

isomer	relative enthalpy (kJ/mol)
C=C[C@H]1CC[C@@H](C(C)=O)C[C@@H]1NC(C)=O	0
C=C[C@H]1CC[C@H](C(C)=O)C[C@@H]1NC(C)=O	6
C=C[C@H]1CC[C@@H](C(C)=O)C[C@H]1NC(C)=O	7
C=C[C@H]1CC[C@H](C(C)=O)C[C@H]1NC(C)=O	9

C9H14F3NO2:

isomer	relative enthalpy (kJ/mol)
CO/C(COC(F)(F)F)=N/CC1CCC1	0
CO/C(COC(F)(F)F)=N\CC1CCC1	15

C8H9NO:

isomer	relative enthalpy (kJ/mol)
C#C[C@H]1CCC[C@H](C#N)O1	0
C#C[C@H]1CCC[C@@H](C#N)O1	5